Geometry, computed (gas phase, Å, at the energy minimum)

28
C9H17NO
H 0.0573 1.4482 -2.4596
H 0.4410 3.8784 -1.8149
H 0.1984 2.5545 1.6804
H 1.5481 1.6755 0.9835
H -1.0273 2.3971 -0.4544
C -0.1890 0.4597 1.3371
C 0.7412 3.5448 -0.8214
O 0.9519 -3.1650 -0.4463
H 0.1464 0.1412 2.3254
H -1.3811 -0.0615 -1.0981
C -0.0454 -3.0670 0.2489
H -1.3676 -4.6607 -0.2169
H 1.2054 -0.8056 0.3036
C 0.1292 -0.6191 0.3132
H 1.8254 3.4190 -0.8245
H -1.2763 0.5902 1.3877
H 1.4572 0.9983 -1.5026
H -0.0363 -0.9654 -1.7963
H -1.5849 -4.0560 1.4351
H -1.3665 -1.8377 1.2055
H -0.1686 -5.0419 1.0109
C 0.4590 1.7850 0.9510
H 0.4982 4.3351 -0.1107
C 0.0577 2.2380 -0.4505
C -0.2926 -0.1802 -1.0854
N -0.4997 -1.8693 0.6995
C 0.3717 1.1385 -1.4611
C -0.8526 -4.2741 0.6606
SMILES: CC(=O)N[C@H]1CC[C@H](C)CC1